# Computed bonds broken and formed (isolated molecules, 298.15 K, bond dissociation enthalpies in kcal/mol, ±0.6 kcal/mol)

CC(C)(C)CNS(=O)(=O)CC(C)(C)C + water (O) → CC(C)(C)CS(=O)(=O)O + CC(C)(C)CN
Broken: S-N in CC(C)(C)CNS(=O)(=O)CC(C)(C)C 73.2, O-H in water (O) 118.6
Formed: S-O in CC(C)(C)CS(=O)(=O)O 89.0, N-H in CC(C)(C)CN 98.8
ΔH = 191.8 - 187.8 = 4.0 kcal/mol

CC(C)(C)CNS(=O)(=O)CC(N)=O + water (O) → NC(=O)CS(=O)(=O)NCO + isobutane (CC(C)C)
Broken: C-C in CC(C)(C)CNS(=O)(=O)CC(N)=O 84.5, O-H in water (O) 118.6
Formed: C-O in NC(=O)CS(=O)(=O)NCO 96.7, C-H in isobutane (CC(C)C) 96.8
ΔH = 203.1 - 193.5 = 9.6 kcal/mol

CC(C)(C)CNS(=O)(=O)CC=O + bromine (BrBr) → CC(C)(C)Br + O=CCS(=O)(=O)NCBr
Broken: C-C in CC(C)(C)CNS(=O)(=O)CC=O 84.1, Br-Br in bromine (BrBr) 46.0
Formed: C-Br in CC(C)(C)Br 71.1, C-Br in O=CCS(=O)(=O)NCBr 67.7
ΔH = 130.1 - 138.8 = -8.7 kcal/mol